**Electron affinities of radicals (calculated, isolated molecules, 298.15 K, ±0.5 kcal/mol)**

radical: anion, electron affinity (kcal/mol)
[CH2]C(=O)NCC=S: [CH2-]C(=O)NCC=S, 42.5
[CH2]C(=O)NCC(=S)c1ccc(C#N)cc1: [CH2-]C(=O)NCC(=S)c1ccc(C#N)cc1, 53.6
[CH2]C(=O)OC(=S)CC(C)(C)C: [CH2-]C(=O)OC(=S)CC(C)(C)C, 60.5
CC(=O)OC(=S)C[S]: CC(=O)OC(=S)C[S-], 66.3
[CH2]C(=O)OC(=S)CS: [CH2-]C(=O)OC(=S)CS, 66.6
CC(=O)[N]CC=S: CC(=O)[N-]CC=S, 73.9
CC(=O)[N]CC(=S)c1ccc(C#N)cc1: CC(=O)[N-]CC(=S)c1ccc(C#N)cc1, 81.2